**Bond dissociation enthalpy by substituent (calculated, gas phase, 298.15 K, from a machine-learned potential, ±2 kJ/mol)**

substituent: molecule, product, bond dissociation enthalpy (kJ/mol)
phenyl: Clc1ccc(-c2ccccc2)s1, Clc1[c]cc(-c2ccccc2)s1 + [H], 488
acetoxy: CC(=O)Oc1ccc(Cl)s1, CC(=O)Oc1c[c]c(Cl)s1 + [H], 489
4-aminophenyl: Nc1ccc(-c2ccc(Cl)s2)cc1, Nc1ccc(-c2c[c]c(Cl)s2)cc1 + [H], 489
isopropyl: CC(C)c1ccc(Cl)s1, CC(C)c1c[c]c(Cl)s1 + [H], 489
methoxymethyl: COCc1ccc(Cl)s1, COCc1c[c]c(Cl)s1 + [H], 490
fluoro: Fc1ccc(Cl)s1, Fc1c[c]c(Cl)s1 + [H], 490
H: 2-chlorothiophene (Clc1cccs1), Clc1[c]ccs1 + [H], 490
carbamoyl: NC(=O)c1ccc(Cl)s1, NC(=O)c1c[c]c(Cl)s1 + [H], 490
ethynyl: C#Cc1ccc(Cl)s1, C#Cc1c[c]c(Cl)s1 + [H], 491
nitro: O=[N+]([O-])c1ccc(Cl)s1, O=[N+]([O-])c1c[c]c(Cl)s1 + [H], 493